Deprotonation enthalpies of Nc1ccc(C(F)(F)F)s1, computed (gas phase, 298.15 K, ±0.5 kcal/mol):

{"ion_formed": "[NH-]c1ccc(C(F)(F)F)s1", "atom": "N", "deprotonation_enthalpy_kcal_per_mol": 347.0}